## Bond strengths, computed (gas phase, 298.15 K, from a machine-learned potential, ±0.02 eV)

### CC(O)(C#N)c1cccs1

bond: radicals formed; bond dissociation enthalpy (eV)
C-H: CC(O)(C#N)c1cc[c]s1 + [H] (hydrogen atom); 5.106
C-H: CC(O)(C#N)c1[c]ccs1 + [H] (hydrogen atom); 5.055
C-H: CC(O)(C#N)c1c[c]cs1 + [H] (hydrogen atom); 5.027
O-H: CC([O])(C#N)c1cccs1 + [H] (hydrogen atom); 4.703
C-H: [CH2]C(O)(C#N)c1cccs1 + [H] (hydrogen atom); 4.534
C-C: C[C](O)c1cccs1 + [C]#N; 4.267
C-C: C[C](O)C#N + [c]1cccs1; 4.050
C-O: C[C](C#N)c1cccs1 + [OH] (hydroxyl radical); 3.150
C-C: [CH3] (methyl radical) + N#C[C](O)c1cccs1; 3.070

### C=C(C)C1C(=O)NC1c1ccc(F)cc1

C-F: C=C(C)C1C(=O)NC1c1cc[c]cc1 + [F] (fluorine atom); 5.490
C-H: C=C(C)C1C(=O)NC1c1c[c]c(F)cc1 + [H] (hydrogen atom); 4.995
C-H: C=C(C)C1C(=O)NC1c1[c]cc(F)cc1 + [H] (hydrogen atom); 4.909
C-H: [CH]=C(C)C1C(=O)NC1c1ccc(F)cc1 + [H] (hydrogen atom); 4.877
N-H: C=C(C)C1C(=O)[N]C1c1ccc(F)cc1 + [H] (hydrogen atom); 4.712
C-C: C=C(C)C1[CH]NC1=O + Fc1cc[c]cc1; 4.499
C-C: C=[C]C + O=C1[CH]C(c2ccc(F)cc2)N1; 4.353
C-C: C=[C]C1C(=O)NC1c1ccc(F)cc1 + [CH3] (methyl radical); 4.310
C-H: [CH2]C(=C)C1C(=O)NC1c1ccc(F)cc1 + [H] (hydrogen atom); 3.864
C-H: C=C(C)C1[C](c2ccc(F)cc2)NC1=O + [H] (hydrogen atom); 3.729
C-H: C=C(C)[C]1C(=O)NC1c1ccc(F)cc1 + [H] (hydrogen atom); 3.705

### CC(CBr)CC#N

C-C: [CH2]C(C)CBr + [C]#N; 5.277
C-H: [CH2]C(CBr)CC#N + [H] (hydrogen atom); 4.434
C-H: CC([CH]Br)CC#N + [H] (hydrogen atom); 4.314
C-H: C[C](CBr)CC#N + [H] (hydrogen atom); 4.117
C-H: CC([CH]C#N)CBr + [H] (hydrogen atom); 4.085
C-C: C[CH]CC#N + [CH2]Br; 3.911
C-C: [CH3] (methyl radical) + N#CC[CH]CBr; 3.824
C-C: C[CH]CBr + [CH2]C#N; 3.438
C-Br: [CH2]C(C)CC#N + [Br] (bromine atom); 3.110

### C=C(C)n1ccc(=O)cc1

C-H: C=C(C)n1c[c]c(=O)cc1 + [H] (hydrogen atom); 5.010
C-H: [CH]=C(C)n1ccc(=O)cc1 + [H] (hydrogen atom); 4.889
C-H: C=C(C)n1[c]cc(=O)cc1 + [H] (hydrogen atom); 4.798
C-C: C=[C]n1ccc(=O)cc1 + [CH3] (methyl radical); 4.310
C-H: [CH2]C(=C)n1ccc(=O)cc1 + [H] (hydrogen atom); 3.842
C-N: C=[C]C + O=C1C=C[N]C=C1; 3.729

### ClC1C=CCCC1

C-H: ClC1[C]=CCCC1 + [H] (hydrogen atom); 4.820
C-H: ClC1C=[C]CCC1 + [H] (hydrogen atom); 4.745
C-H: ClC1C=CC[CH]C1 + [H] (hydrogen atom); 4.304
C-H: ClC1[CH]CCC=C1 + [H] (hydrogen atom); 4.247
C-H: ClC1C=C[CH]CC1 + [H] (hydrogen atom); 3.624
C-H: Cl[C]1C=CCCC1 + [H] (hydrogen atom); 3.603
C-Cl: [Cl] (chlorine atom) + [CH]1C=CCCC1; 3.046

### COC(Br)CCCl

C-H: [CH2]OC(Br)CCCl + [H] (hydrogen atom); 4.285
C-H: COC(Br)C[CH]Cl + [H] (hydrogen atom); 4.254
C-H: COC(Br)[CH]CCl + [H] (hydrogen atom); 4.248
C-H: CO[C](Br)CCCl + [H] (hydrogen atom); 4.206
C-C: CO[CH]Br + [CH2]CCl; 3.890
C-O: C[O] (methoxy radical) + ClCC[CH]Br; 3.884
C-C: [CH2]C(Br)OC + [CH2]Cl; 3.786
C-O: [CH3] (methyl radical) + [O]C(Br)CCCl; 3.703
C-Cl: [CH2]CC(Br)OC + [Cl] (chlorine atom); 3.696
C-Br: CO[CH]CCCl + [Br] (bromine atom); 3.056